**Conformers (computed, isolated molecules, atoms numbered as in the SMILES, hydrogens last, ±0.1 kcal/mol)**

Br[C@H]1CC[C@H]2NCC[C@H](Sc3ncns3)O[C@@H]2CC1:

conformer: shape | relative energy (kcal/mol)
1: C8-C9-S10-C11 168°; C9-S10-C11-N12 -7° | 0.00
2: C8-C9-S10-C11 170°; C9-S10-C11-N12 -10° | 0.79
3: C8-C9-S10-C11 -69°; C9-S10-C11-N12 159° | 1.10
4: C8-C9-S10-C11 170°; C9-S10-C11-N12 -19° | 2.00

Br[C@H]1CC[C@H]2NCC[C@@H](Sc3ncns3)O[C@H]2CC1:

1: C8-C9-S10-C11 -174°; C9-S10-C11-N12 15° | 0.00
2: C8-C9-S10-C11 -166°; C9-S10-C11-N12 13° | 0.87
3: C8-C9-S10-C11 -77°; C9-S10-C11-N12 -5° | 1.39
4: C8-C9-S10-C11 -75°; C9-S10-C11-N12 -8° | 1.42
5: C8-C9-S10-C11 -77°; C9-S10-C11-N12 -6° | 2.79

Br[C@H]1CCC[C@H](/C=N/[C@@H]2CCC[C@@H]3CNCO[C@H]32)c2ccccc21:

1: C5-C6-C7-N8 -7°; C7-N8-C9-C10 -135° | 0.00
2: C5-C6-C7-N8 -7°; C7-N8-C9-C10 -136° | 1.81
3: C5-C6-C7-N8 120°; C7-N8-C9-C10 -135° | 2.03

Br[C@H]1CCC[C@H](/C=N\[C@@H]2CCC[C@@H]3CNCO[C@H]32)c2ccccc21:

1: C5-C6-C7-N8 -136°; C7-N8-C9-C10 -104°; N8 on C9 equatorial; C14 on C13 equatorial; O17 on C18 equatorial; C12 on C13 equatorial; C9 on C18 equatorial | 0.00
2: C5-C6-C7-N8 85°; C7-N8-C9-C10 -137° | 4.86